# Reaction enthalpies from bond strengths, calculated (isolated molecules, 298.15 K, bond dissociation enthalpies in kcal/mol, ±0.6 kcal/mol)

COC(=O)C(CC#N)c1ccccc1 + methane (C) → COC(=O)C(C)c1ccccc1 + acetonitrile (CC#N); broken C-C in COC(=O)C(CC#N)c1ccccc1 66.7, C-H in methane (C) 104.7; formed C-C in COC(=O)C(C)c1ccccc1 73.8, C-H in acetonitrile (CC#N) 96.3; ΔH 171.4 - 170.1 = 1.3 kcal/mol